Deprotonation enthalpies of OC(F)(F)c1nnsn1 (computed, isolated molecules, 298.15 K, from a machine-learned potential, ±0.5 kcal/mol)

ion formed,atom,deprotonation enthalpy (kcal/mol)
[O-]C(F)(F)c1nnsn1,O,327.7